## Conformers, computed (gas phase, atoms numbered as in the SMILES, hydrogens last, ±0.4 kJ/mol)

### CN(C)[N@@]1C[C@H]1C1CC1

conformer: shape | relative energy (kJ/mol)
1: C1-N2-N4-C5 87°; C5-C6-C7-C8 176° | 0.0
2: C1-N2-N4-C5 -156°; C5-C6-C7-C8 -65° | 7.5
3: C1-N2-N4-C5 -165°; C5-C6-C7-C8 145° | 23.4

### CN(C)[N@@]1C[C@@H]1CF

1: C1-N2-N4-C5 89°; C5-C6-C7-F8 -155° | 0.0
2: C1-N2-N4-C5 90°; C5-C6-C7-F8 87° | 3.0
3: C1-N2-N4-C5 89°; C5-C6-C7-F8 -15° | 6.5

### CN(C)[N@@]1C[C@H]1c1ccc(N)cc1

1: C1-N2-N4-C5 89°; C5-C6-C7-C8 14°; C9-C10-N11-H25 -156° | 0.0
2: C1-N2-N4-C5 -155°; C5-C6-C7-C8 -167°; C9-C10-N11-H25 -156° | 0.1

### CN(C)[N@@]1C[C@@H]1c1cccs1

1: C1-N2-N4-C5 90°; C5-C6-C7-C8 -63° | 0.0
2: C1-N2-N4-C5 -153°; C5-C6-C7-C8 46° | 2.6
3: C1-N2-N4-C5 -153°; C5-C6-C7-C8 56° | 2.8
4: C1-N2-N4-C5 -154°; C5-C6-C7-C8 -136° | 5.4

### C[N@@]1C[C@H]1C(=O)O

1: C3-C4-C5-O6 20°; C4-C5-O7-H14 179° | 0.0
2: C3-C4-C5-O6 -161°; C4-C5-O7-H14 179° | 7.7
3: C3-C4-C5-O6 15°; C4-C5-O7-H14 -1° | 20.0

### C[N@@]1C[C@H]1CCO

1: C3-C4-C5-C6 164°; C4-C5-C6-O7 -60°; C5-C6-O7-H18 60° | 0.0
2: C3-C4-C5-C6 -93°; C4-C5-C6-O7 66°; C5-C6-O7-H18 -54° | 0.6
3: C3-C4-C5-C6 153°; C4-C5-C6-O7 178°; C5-C6-O7-H18 -180° | 2.4
4: C3-C4-C5-C6 -94°; C4-C5-C6-O7 -179°; C5-C6-O7-H18 180° | 3.5
5: C3-C4-C5-C6 -91°; C4-C5-C6-O7 -63°; C5-C6-O7-H18 177° | 3.6